Tautomers, calculated (gas phase, 298.15 K, from a machine-learned potential, ±0.5 kcal/mol)

tautomer A	tautomer B	ΔH (A to B) (kcal/mol)	ΔG (A to B) (kcal/mol)
CC(=O)NC1=NCC(=O)N=C1	CC(=O)Nc1cnc(O)cn1	-20.7	-20.2
C=C(O)N=c1cnc(O)c[nH]1	CC(=O)Nc1cnc(O)cn1	-38.2	-39.1
CC(=O)N=c1cnc(O)c[nH]1	CC(=O)Nc1cnc(O)cn1	-12.4	-12.9
CC(O)=Nc1cnc(O)cn1	CC(=O)Nc1cnc(O)cn1	-6.0	-7.0
CSC1=CCNN1	CSC1=NNCC1	-15.4	-14.9
C=C(C)CC(O)=CN(C)C	C=C(C)CC(=O)CN(C)C	-5.9	-5.8
C=C(C)C=C(O)CN(C)C	C=C(C)CC(=O)CN(C)C	-4.1	-4.8
CC(C)=CC(O)=CN(C)C	C=C(C)CC(=O)CN(C)C	-3.1	-2.9
CC(C)=CC(=O)CN(C)C	C=C(C)CC(=O)CN(C)C	2.6	3.1
CSC(=N)C(O)OCS	CSC(N)C(=O)OCS	-15.5	-15.4
CSC(N)=C(O)OCS	CSC(N)C(=O)OCS	-20.8	-20.4
CN(C)CC=NC=C(O)O	CN(C)CC=NCC(=O)O	-15.5	-15.7
CCCC(O)C=CO	CCCC(O)CC=O	-9.9	-9.3
CC(C)COC(O)=NCCN	CC(C)COC(=O)NCCN	-17.9	-19.2